Tautomeric equilibria, computed (isolated molecules, 298.15 K, ±1 to 3 kJ/mol)

tautomer A	tautomer B	ΔH (A to B) (kJ/mol)	ΔG (A to B) (kJ/mol)
C=C(O)C1C=C(S)N=N1	CC(=O)c1cc(S)[nH]n1	-172.7	-174.4
C=C(O)c1cc(S)n[nH]1	CC(=O)c1cc(S)[nH]n1	-50.1	-52.2
C=C(O)C1=NNC(=S)C1	CC(=O)c1cc(S)[nH]n1	-70.1	-75.5
C=C(O)C1=NN=C(S)C1	CC(=O)c1cc(S)[nH]n1	-105.4	-110.2
OC(=CC(F)F)CC(O)[SiH3]	O=C(CC(F)F)CC(O)[SiH3]	-42.1	-42.3
OC(=CC(O)[SiH3])CC(F)F	O=C(CC(F)F)CC(O)[SiH3]	-35.7	-36.7
CN(C)c1ccnc(O)c1	CN(C)c1cc[nH]c(=O)c1	1.9	0.9
N=C(O)CC#CCC=O	NC(=O)CC#CCC=O	-57.5	-57.2
NC(O)=CC#CCC=O	NC(=O)CC#CCC=O	-66.9	-68.6
NC(=O)CC#CC=CO	NC(=O)CC#CCC=O	-13.9	-14.2
NC(O)=CC#CC=CO	NC(=O)CC#CCC=O	-82.9	-82.7
COC(=O)C1C=CC=C(c2ccccc2)C1=N	COC(=O)c1cccc(-c2ccccc2)c1N	-140.7	-138.1
COC(O)=C1C=CC=C(c2ccccc2)C1=N	COC(=O)c1cccc(-c2ccccc2)c1N	-204.2	-203.9
COC(=O)C1=CC=CC(c2ccccc2)C1=N	COC(=O)c1cccc(-c2ccccc2)c1N	-143.0	-141.8
COC(=O)C1=COCC1=O	COC(=O)c1cocc1O	-6.5	-3.9
C=C(O)CS(=O)(=O)NCc1ccccc1	CC(=O)CS(=O)(=O)NCc1ccccc1	-39.5	-42.9
CC(O)=CS(=O)(=O)NCc1ccccc1	CC(=O)CS(=O)(=O)NCc1ccccc1	-20.8	-22.8
CC(S)=CF	CC(=S)CF	2.3	1.1
C=C(S)CF	CC(=S)CF	-9.0	-10.4
CS(=O)(=O)c1ccnc(O)c1	CS(=O)(=O)c1cc[nH]c(=O)c1	4.1	3.5
CC=CC=C(O)C(=O)CS(C)(=O)=O	C=CCCC(=O)C(=O)CS(C)(=O)=O	18.4	16.1
CCC=CC(=O)C(O)=CS(C)(=O)=O	C=CCCC(=O)C(=O)CS(C)(=O)=O	4.9	1.2
C=CCC=C(O)C(=O)CS(C)(=O)=O	C=CCCC(=O)C(=O)CS(C)(=O)=O	-6.8	-10.9
CC=CCC(=O)C(=O)CS(C)(=O)=O	C=CCCC(=O)C(=O)CS(C)(=O)=O	6.0	4.6
Cc1cccc(NC(O)=CN)c1	Cc1cccc(NC(=O)CN)c1	-99.2	-98.1
Cc1cccc(NC(O)C=N)c1	Cc1cccc(NC(=O)CN)c1	-92.4	-92.8
Cc1cccc(N=C(O)CN)c1	Cc1cccc(NC(=O)CN)c1	-54.7	-52.4
OC(=C1N=CN=C1Cl)C12CCNCC1OCC2	O=C(c1nc[nH]c1Cl)C12CCNCC1OCC2	-53.6	-56.1
O=C(C1N=CN=C1Cl)C12CCNCC1OCC2	O=C(c1nc[nH]c1Cl)C12CCNCC1OCC2	-83.4	-84.2
O=C(c1[nH]cnc1Cl)C12CCNCC1OCC2	O=C(c1nc[nH]c1Cl)C12CCNCC1OCC2	6.0	1.7